# Computed effects of one substituent (isolated molecules, 298.15 K, machine-learned potential, ±0.6 kcal/mol)

## Bond dissociation enthalpy

substituent: molecule | product | bond dissociation enthalpy (kcal/mol)
cyclopropyl: COP(=O)(OC)c1ccc(C2CC2)cc1 | COP(=O)(OC)c1[c]cc(C2CC2)cc1 + [H] | 113.1
phenyl: COP(=O)(OC)c1ccc(-c2ccccc2)cc1 | COP(=O)(OC)c1[c]cc(-c2ccccc2)cc1 + [H] | 113.2
methoxy: COc1ccc(P(=O)(OC)OC)cc1 | COc1c[c]c(P(=O)(OC)OC)cc1 + [H] | 113.2
H: dimethoxyphosphorylbenzene, COP(=O)(OC)c1ccccc1 | COP(=O)(OC)c1[c]cccc1 + [H] | 113.2
acetoxy: COP(=O)(OC)c1ccc(OC(C)=O)cc1 | COP(=O)(OC)c1[c]cc(OC(C)=O)cc1 + [H] | 113.5

substituent: molecule, product, bond dissociation enthalpy (kcal/mol)
H: CC(=O)NCBr, C[C]=O + [NH]CBr, 96.1
nitroamino: O=C(CN[N+](=O)[O-])NCBr, O=[C]CN[N+](=O)[O-] + [NH]CBr, 97.0
phenyl: O=C(Cc1ccccc1)NCBr, O=[C]Cc1ccccc1 + [NH]CBr, 98.1
cyano: N#CCC(=O)NCBr, N#CC[C]=O + [NH]CBr, 99.6
acetamido: CC(=O)NCC(=O)NCBr, CC(=O)NC[C]=O + [NH]CBr, 100.7

## Imine formation with methylamine with CN

substituent: molecule, product, reaction enthalpy (kcal/mol)
nitro: O=C(C[N+](=O)[O-])c1cccc([N+](=O)[O-])c1, CN=C(C[N+](=O)[O-])c1cccc([N+](=O)[O-])c1 + O, -2.6
fluoro: O=C(CF)c1cccc([N+](=O)[O-])c1, CN=C(CF)c1cccc([N+](=O)[O-])c1 + O, -1.7
phenyl: O=C(Cc1ccccc1)c1cccc([N+](=O)[O-])c1, CN=C(Cc1ccccc1)c1cccc([N+](=O)[O-])c1 + O, -1.2
tert-butyl: CC(C)(C)CC(=O)c1cccc([N+](=O)[O-])c1, CN=C(CC(C)(C)C)c1cccc([N+](=O)[O-])c1 + O, -0.7
methylthio: CSCC(=O)c1cccc([N+](=O)[O-])c1, CN=C(CSC)c1cccc([N+](=O)[O-])c1 + O, -0.4